# Computed conformers (gas phase, atoms numbered as in the SMILES, hydrogens last, machine-learned potential, ±0.4 kJ/mol)

## CC(=O)O[C@H](C=O)/C=C\CC#N

conformer: shape, ΔE (kJ/mol)
- 1: C1-C2-O4-C5 177°; C2-O4-C5-C6 -71°; O4-C5-C6-O7 -15°; O4-C5-C8-C9 44°; C8-C9-C10-C11 -98°, 0.00
- 2: C1-C2-O4-C5 -178°; C2-O4-C5-C6 -156°; O4-C5-C6-O7 -3°; O4-C5-C8-C9 -122°; C8-C9-C10-C11 -69°, 1.18
- 3: C1-C2-O4-C5 -177°; C2-O4-C5-C6 -152°; O4-C5-C6-O7 -143°; O4-C5-C8-C9 -109°; C8-C9-C10-C11 -121°, 1.79
- 4: C1-C2-O4-C5 175°; C2-O4-C5-C6 -70°; O4-C5-C6-O7 -13°; O4-C5-C8-C9 49°; C8-C9-C10-C11 141°, 2.04
- 5: C1-C2-O4-C5 172°; C2-O4-C5-C6 -73°; O4-C5-C6-O7 -4°; O4-C5-C8-C9 -143°; C8-C9-C10-C11 -85°, 2.61

## CC(=O)O[C@H](C=O)/C=C\CC(=O)O

- 1: C1-C2-O4-C5 172°; C2-O4-C5-C6 -73°; O4-C5-C6-O7 -5°; O4-C5-C8-C9 -130°; C8-C9-C10-C11 -80°, 0.00
- 2: C1-C2-O4-C5 -177°; C2-O4-C5-C6 -67°; O4-C5-C6-O7 177°; O4-C5-C8-C9 -150°; C8-C9-C10-C11 -118°; hydrogen bond O13-H···O7 1.85 Å, 1.72
- 3: C1-C2-O4-C5 174°; C2-O4-C5-C6 -72°; O4-C5-C6-O7 -6°; O4-C5-C8-C9 -142°; C8-C9-C10-C11 146°, 2.98
- 4: C1-C2-O4-C5 176°; C2-O4-C5-C6 -70°; O4-C5-C6-O7 -11°; O4-C5-C8-C9 46°; C8-C9-C10-C11 -101°, 3.76

## CC(=O)O[C@H](C=O)/C=C/O

- 1: C1-C2-O4-C5 174°; C2-O4-C5-C6 -69°; O4-C5-C6-O7 -12°; O4-C5-C8-C9 -122°; C8-C9-O10-H18 0°, 0.00
- 2: C1-C2-O4-C5 176°; C2-O4-C5-C6 59°; O4-C5-C6-O7 -162°; O4-C5-C8-C9 -104°; C8-C9-O10-H18 1°, 4.10
- 3: C1-C2-O4-C5 174°; C2-O4-C5-C6 -71°; O4-C5-C6-O7 -8°; O4-C5-C8-C9 -122°; C8-C9-O10-H18 -177°, 4.84
- 4: C1-C2-O4-C5 -176°; C2-O4-C5-C6 -156°; O4-C5-C6-O7 148°; O4-C5-C8-C9 -112°; C8-C9-O10-H18 2°, 6.31

## CC(=O)O[C@H](C=O)/C=C\O

- 1: C1-C2-O4-C5 -180°; C2-O4-C5-C6 -151°; O4-C5-C6-O7 -145°; O4-C5-C8-C9 -96°; C8-C9-O10-H18 20°; hydrogen bond O10-H···O3 1.81 Å, 0.00
- 2: C1-C2-O4-C5 -177°; C2-O4-C5-C6 -62°; O4-C5-C6-O7 166°; O4-C5-C8-C9 -174°; C8-C9-O10-H18 -19°; hydrogen bond O10-H···O7 1.87 Å, 2.96
- 3: C1-C2-O4-C5 -177°; C2-O4-C5-C6 62°; O4-C5-C6-O7 10°; O4-C5-C8-C9 98°; C8-C9-O10-H18 -31°; hydrogen bond O10-H···O3 1.73 Å, 5.23
- 4: C1-C2-O4-C5 172°; C2-O4-C5-C6 55°; O4-C5-C6-O7 -157°; O4-C5-C8-C9 136°; C8-C9-O10-H18 4°; hydrogen bond O10-H···O7 1.73 Å, 12.46
- 5: C1-C2-O4-C5 175°; C2-O4-C5-C6 -71°; O4-C5-C6-O7 -8°; O4-C5-C8-C9 -140°; C8-C9-O10-H18 175°, 16.23

## CC(=O)O[C@H](C=O)/C=C/Oc1ccccc1

- 1: C1-C2-O4-C5 173°; C2-O4-C5-C6 -71°; O4-C5-C6-O7 -9°; O4-C5-C8-C9 -126°; C8-C9-O10-C11 -155°, 0.00
- 2: C1-C2-O4-C5 173°; C2-O4-C5-C6 -70°; O4-C5-C6-O7 -9°; O4-C5-C8-C9 -126°; C8-C9-O10-C11 -152°, 0.03
- 3: C1-C2-O4-C5 173°; C2-O4-C5-C6 -70°; O4-C5-C6-O7 -11°; O4-C5-C8-C9 -122°; C8-C9-O10-C11 -1°, 0.50
- 4: C1-C2-O4-C5 173°; C2-O4-C5-C6 -71°; O4-C5-C6-O7 -9°; O4-C5-C8-C9 -121°; C8-C9-O10-C11 160°, 1.07
- 5: C1-C2-O4-C5 -176°; C2-O4-C5-C6 -157°; O4-C5-C6-O7 -1°; O4-C5-C8-C9 -109°; C8-C9-O10-C11 -152°, 1.51

## CC(=O)O[C@H](C=O)/C=C\Oc1ccccc1

- 1: C1-C2-O4-C5 174°; C2-O4-C5-C6 -72°; O4-C5-C6-O7 -5°; O4-C5-C8-C9 -147°; C8-C9-O10-C11 153°, 0.00
- 2: C1-C2-O4-C5 173°; C2-O4-C5-C6 -71°; O4-C5-C6-O7 -7°; O4-C5-C8-C9 -142°; C8-C9-O10-C11 152°, 0.04
- 3: C1-C2-O4-C5 173°; C2-O4-C5-C6 -72°; O4-C5-C6-O7 -6°; O4-C5-C8-C9 -145°; C8-C9-O10-C11 -160°, 1.65
- 4: C1-C2-O4-C5 175°; C2-O4-C5-C6 -72°; O4-C5-C6-O7 -6°; O4-C5-C8-C9 -152°; C8-C9-O10-C11 -155°, 1.90
- 5: C1-C2-O4-C5 176°; C2-O4-C5-C6 -71°; O4-C5-C6-O7 -10°; O4-C5-C8-C9 -128°; C8-C9-O10-C11 -160°, 2.15